# Geometry and vibrations (calculated, isolated molecules, Å, at the energy minimum)

## O[C@@H](O[C@@H](c1ccccc1)c1cnnnc1)c1ccccc1, C17H15N3O2

Vibrational wavenumbers, cm⁻¹: 17, 24, 39, 54, 59, 62, 89, 116, 171, 201, 212, 226, 258, 296, 362, 369, 394, 406, 409, 411, 420, 446, 521, 532, 578, 623, 625, 632, 668, 672, 708, 710, 726, 764, 775, 787, 830, 857, 863, 868, 901, 931, 944, 952, 964, 987, 992, 992, 996, 1007, 1009, 1018, 1019, 1047, 1049, 1063, 1078, 1090, 1093, 1103, 1123, 1174, 1174, 1194, 1195, 1198, 1210, 1222, 1246, 1247, 1294, 1340, 1344, 1357, 1359, 1372, 1388, 1393, 1398, 1450, 1488, 1490, 1531, 1535, 1569, 1615, 1635, 1636, 1653, 1656, 3037, 3062, 3172, 3176, 3178, 3182, 3184, 3188, 3195, 3198, 3206, 3208, 3216, 3221, 3836
Zero-point energy: 182.7 kcal/mol
Entropy at 298.15 K (vibrations below 60 cm^-1 counted as 60): 578.0 J/(mol K)
Rotational constants (GHz): 0.479, 0.227, 0.178

37
C17H15N3O2
O -0.2121 -1.0061 -3.0530
C -1.0459 -0.3882 -2.1148
O -1.1319 -1.1610 -0.9269
C 0.0830 -1.2499 -0.1876
C 0.1332 -0.2376 0.9337
C -0.9265 -0.1516 1.8362
C -0.8903 0.7759 2.8679
C 0.2100 1.6187 3.0113
C 1.2708 1.5297 2.1190
C 1.2306 0.6027 1.0810
C 0.1928 -2.6594 0.3427
C 1.1603 -3.0250 1.2664
N 1.2935 -4.2732 1.7131
N 0.4676 -5.2163 1.2821
N -0.4950 -4.9405 0.4251
C -0.6373 -3.6940 -0.0430
C -0.5444 1.0117 -1.8628
C 0.6597 1.4693 -2.3854
C 1.1100 2.7500 -2.0728
C 0.3581 3.5734 -1.2446
C -0.8554 3.1205 -0.7326
C -1.3044 1.8457 -1.0436
H -0.6081 -1.8495 -3.2839
H -2.0791 -0.3643 -2.4647
H 0.9291 -1.0799 -0.8601
H -1.7822 -0.8032 1.7171
H -1.7158 0.8414 3.5626
H 0.2374 2.3401 3.8156
H 2.1240 2.1849 2.2224
H 2.0451 0.5511 0.3695
H 1.8576 -2.3068 1.6783
H -1.4503 -3.5429 -0.7362
H 1.2379 0.8272 -3.0329
H 2.0475 3.1025 -2.4793
H 0.7112 4.5655 -1.0012
H -1.4448 3.7575 -0.0885
H -2.2360 1.4816 -0.6300

## O[C@@H](O[C@H](c1ccccc1)c1cnnnc1)c1ccccc1, C17H15N3O2

Vibrational wavenumbers, cm⁻¹: 17, 19, 26, 30, 43, 57, 67, 140, 156, 194, 214, 215, 264, 302, 336, 368, 377, 408, 410, 421, 428, 456, 490, 555, 606, 623, 626, 628, 667, 674, 708, 712, 716, 764, 780, 787, 831, 858, 862, 866, 905, 938, 948, 954, 961, 991, 993, 997, 1011, 1011, 1018, 1018, 1030, 1048, 1053, 1067, 1074, 1090, 1097, 1111, 1119, 1175, 1175, 1196, 1197, 1198, 1228, 1240, 1251, 1281, 1300, 1324, 1340, 1348, 1353, 1380, 1390, 1397, 1410, 1446, 1484, 1492, 1531, 1533, 1570, 1618, 1633, 1636, 1652, 1655, 3031, 3048, 3173, 3178, 3181, 3183, 3190, 3190, 3199, 3200, 3208, 3210, 3217, 3220, 3799
Zero-point energy: 182.7 kcal/mol
Entropy at 298.15 K (vibrations below 60 cm^-1 counted as 60): 582.6 J/(mol K)
Rotational constants (GHz): 0.372, 0.196, 0.152

37
C17H15N3O2
O 1.4638 0.2117 -2.1510
C 0.2771 0.0016 -1.4329
O 0.2437 0.7771 -0.2586
C 1.2400 0.4071 0.6858
C 0.9907 -0.9686 1.2596
C 1.9592 -1.9616 1.1629
C 1.7255 -3.2263 1.6989
C 0.5173 -3.5002 2.3258
C -0.4588 -2.5098 2.4188
C -0.2225 -1.2489 1.8902
C 1.2386 1.4688 1.7543
C 1.9311 1.3157 2.9448
N 1.9530 2.2548 3.8900
N 1.2818 3.3831 3.7088
N 0.5900 3.5972 2.6069
C 0.5644 2.6702 1.6414
C -0.9561 0.3286 -2.2391
C -0.9860 -0.0109 -3.5918
C -2.1153 0.2551 -4.3567
C -3.2242 0.8608 -3.7756
C -3.1994 1.1954 -2.4267
C -2.0713 0.9279 -1.6580
H 1.4058 1.0811 -2.5593
H 0.2994 -1.0587 -1.1681
H 2.2175 0.4105 0.1937
H 2.8947 -1.7484 0.6612
H 2.4826 -3.9932 1.6200
H 0.3331 -4.4807 2.7412
H -1.3994 -2.7218 2.9069
H -0.9776 -0.4768 1.9616
H 2.4866 0.4147 3.1720
H -0.0213 2.9152 0.7685
H -0.1229 -0.4825 -4.0409
H -2.1292 -0.0108 -5.4041
H -4.1022 1.0691 -4.3700
H -4.0582 1.6665 -1.9701
H -2.0514 1.1871 -0.6104

## Cc1ccc(N(CCO)C(=O)O)cc1, C10H13NO3

Vibrational wavenumbers, cm⁻¹: 17, 34, 48, 68, 80, 118, 181, 199, 234, 269, 347, 361, 376, 418, 436, 472, 524, 546, 583, 587, 600, 652, 714, 728, 787, 811, 836, 844, 868, 960, 965, 983, 1010, 1016, 1042, 1066, 1093, 1128, 1132, 1140, 1199, 1240, 1244, 1255, 1281, 1316, 1339, 1369, 1386, 1402, 1419, 1438, 1473, 1480, 1496, 1497, 1506, 1513, 1559, 1628, 1664, 1759, 2991, 3040, 3061, 3081, 3108, 3128, 3130, 3177, 3177, 3196, 3211, 3714, 3805
Zero-point energy: 139.5 kcal/mol
Entropy at 298.15 K (vibrations below 60 cm^-1 counted as 60): 491.9 J/(mol K)
Rotational constants (GHz): 1.488, 0.384, 0.325

27
C10H13NO3
C -3.4126 -0.1641 -2.6913
C -2.2525 -0.0123 -1.7491
C -1.8920 1.2424 -1.2564
C -0.8102 1.3979 -0.4010
C -0.0511 0.2906 -0.0354
N 1.0440 0.4159 0.8713
C 1.0324 -0.3713 2.1107
C 2.0581 -1.5007 2.1743
O 3.2971 -1.1106 2.7160
C 2.1028 1.2224 0.6449
O 3.0642 1.3250 1.3888
O 2.0154 1.9200 -0.5043
C -0.3985 -0.9674 -0.5145
C -1.4941 -1.1131 -1.3580
H -4.2247 0.5101 -2.4250
H -3.7960 -1.1824 -2.6804
H -3.1133 0.0679 -3.7140
H -2.4747 2.1105 -1.5355
H -0.5489 2.3739 -0.0199
H 1.1990 0.2978 2.9558
H 0.0279 -0.7803 2.1897
H 2.1779 -1.9316 1.1729
H 1.6707 -2.2829 2.8274
H 3.5095 -0.2476 2.3370
H 2.8383 2.4188 -0.5520
H 0.1871 -1.8309 -0.2298
H -1.7559 -2.0979 -1.7219

## Cc1ccc(-c2ccc(Br)[nH]2)cc1, C11H10BrN

Vibrational wavenumbers, cm⁻¹: 6, 40, 65, 81, 150, 201, 231, 281, 327, 359, 399, 412, 455, 473, 521, 612, 616, 647, 678, 724, 780, 809, 831, 848, 853, 930, 956, 959, 983, 1008, 1037, 1054, 1064, 1077, 1134, 1182, 1205, 1246, 1257, 1306, 1321, 1339, 1402, 1418, 1444, 1462, 1488, 1496, 1502, 1550, 1608, 1627, 1668, 3038, 3105, 3128, 3166, 3172, 3183, 3193, 3252, 3272, 3675
Zero-point energy: 113.4 kcal/mol
Entropy at 298.15 K (vibrations below 60 cm^-1 counted as 60): 462.7 J/(mol K)
Rotational constants (GHz): 2.167, 0.210, 0.193

23
C11H10BrN
C 0.6740 -2.2951 3.2857
C 0.4109 -1.4579 2.0666
C 1.3771 -0.5883 1.5668
C 1.1225 0.2078 0.4563
C -0.1085 0.1465 -0.2005
C -0.3913 0.9685 -1.3726
C -1.5827 1.4385 -1.8836
C -1.2962 2.2098 -3.0425
C 0.0643 2.1789 -3.1972
Br 1.1489 2.9489 -4.4992
N 0.6117 1.4419 -2.1877
C -1.0776 -0.7312 0.2955
C -0.8209 -1.5123 1.4120
H 1.7407 -2.4571 3.4280
H 0.1886 -3.2664 3.2058
H 0.2891 -1.8074 4.1823
H 2.3399 -0.5239 2.0568
H 1.8839 0.8990 0.1180
H -2.5541 1.2751 -1.4504
H -1.9902 2.7308 -3.6767
H 1.5824 1.1966 -2.1236
H -2.0283 -0.8133 -0.2131
H -1.5843 -2.1894 1.7734

## CP(C)[C@@H]1CCNC[C@@H]2CCCCCC[C@H]21, C14H28NP

Vibrational wavenumbers, cm⁻¹: 49, 52, 91, 100, 122, 155, 181, 184, 199, 212, 221, 241, 270, 281, 286, 301, 319, 344, 364, 399, 411, 435, 470, 480, 517, 552, 585, 677, 717, 719, 727, 743, 773, 802, 820, 837, 843, 872, 890, 898, 910, 935, 940, 959, 964, 971, 1012, 1028, 1044, 1050, 1079, 1102, 1112, 1114, 1129, 1140, 1150, 1160, 1187, 1193, 1214, 1225, 1251, 1264, 1279, 1291, 1294, 1315, 1318, 1321, 1326, 1330, 1343, 1360, 1372, 1378, 1383, 1385, 1391, 1394, 1401, 1404, 1413, 1419, 1464, 1466, 1477, 1480, 1484, 1485, 1493, 1496, 1498, 1500, 1507, 1508, 1516, 1532, 2965, 2979, 3002, 3012, 3013, 3014, 3015, 3023, 3026, 3028, 3031, 3036, 3039, 3050, 3052, 3059, 3060, 3064, 3068, 3071, 3081, 3084, 3111, 3116, 3117, 3118, 3120, 3542
Zero-point energy: 254.7 kcal/mol
Entropy at 298.15 K (vibrations below 60 cm^-1 counted as 60): 544.5 J/(mol K)
Rotational constants (GHz): 0.605, 0.384, 0.264

44
C14H28NP
C -2.1726 1.5192 3.2152
P -0.9197 1.7035 1.8852
C 0.6187 1.5115 2.8751
C -1.0425 0.0303 1.0493
C -0.7339 -1.1269 2.0001
C -1.5295 -2.3969 1.7113
N -1.5432 -2.8212 0.3212
C -0.2979 -2.6006 -0.3956
C -0.1656 -1.2414 -1.0997
C 1.0638 -1.3274 -2.0291
C 1.1617 -0.3436 -3.2085
C 2.0881 0.8679 -3.0241
C 2.0652 1.5884 -1.6791
C 0.7410 2.2249 -1.2720
C -0.4311 1.2588 -1.1083
C -0.1402 0.0296 -0.2129
H -3.1662 1.4856 2.7688
H -2.1254 2.4031 3.8510
H -2.0331 0.6363 3.8401
H 0.7616 2.4201 3.4595
H 1.4762 1.4100 2.2093
H 0.5934 0.6593 3.5543
H -2.0933 -0.0242 0.7318
H -0.9320 -0.8560 3.0389
H 0.3369 -1.3392 1.9522
H -2.5659 -2.2545 2.0225
H -1.1271 -3.2077 2.3252
H -2.2993 -2.3708 -0.1745
H 0.5367 -2.7721 0.2889
H -0.2127 -3.3663 -1.1699
H -1.0564 -1.1644 -1.7392
H 1.9699 -1.2700 -1.4167
H 1.0592 -2.3353 -2.4489
H 1.5401 -0.8927 -4.0728
H 0.1613 -0.0205 -3.4943
H 3.1147 0.5313 -3.1909
H 1.8746 1.5879 -3.8190
H 2.8234 2.3744 -1.7110
H 2.3971 0.8988 -0.8995
H 0.8864 2.7526 -0.3249
H 0.4672 2.9865 -2.0078
H -0.7655 0.9213 -2.0862
H -1.2666 1.8219 -0.6908
H 0.8823 0.1084 0.1757

## O=C(CB(O)O)[C@@H](O)c1ccccc1, C9H11BO4

Vibrational wavenumbers, cm⁻¹: 7, 23, 38, 75, 92, 137, 211, 228, 295, 333, 374, 411, 422, 433, 472, 512, 528, 539, 573, 621, 626, 640, 711, 718, 758, 785, 856, 865, 884, 906, 943, 992, 1008, 1010, 1018, 1036, 1048, 1078, 1098, 1146, 1173, 1195, 1202, 1225, 1240, 1274, 1322, 1348, 1371, 1384, 1429, 1439, 1454, 1489, 1531, 1635, 1652, 1751, 3036, 3045, 3114, 3169, 3183, 3192, 3201, 3208, 3691, 3848, 3899
Zero-point energy: 123.2 kcal/mol
Entropy at 298.15 K (vibrations below 60 cm^-1 counted as 60): 480.7 J/(mol K)
Rotational constants (GHz): 1.042, 0.456, 0.374

25
C9H11BO4
O 2.0118 0.4090 2.0644
C 1.4359 0.2044 1.0151
C 1.6151 1.0975 -0.1770
B 2.5635 0.4883 -1.2910
O 2.3860 -0.8057 -1.6690
O 3.5317 1.2110 -1.9196
C 0.5193 -1.0186 0.9068
O 0.5157 -1.6972 2.1324
C -0.8756 -0.6044 0.4946
C -1.7692 -0.1170 1.4454
C -3.0377 0.3009 1.0614
C -3.4228 0.2349 -0.2745
C -2.5353 -0.2561 -1.2252
C -1.2659 -0.6763 -0.8402
H 1.9913 2.0541 0.1827
H 0.6417 1.2613 -0.6475
H 3.0050 -1.0675 -2.3548
H 3.6208 2.1061 -1.5939
H 0.9399 -1.6507 0.1184
H 1.1480 -1.2226 2.6914
H -1.4705 -0.0882 2.4838
H -3.7282 0.6736 1.8050
H -4.4118 0.5549 -0.5701
H -2.8333 -0.3226 -2.2621
H -0.5753 -1.0691 -1.5764